**Calculated geometry (gas phase, Å, at the energy minimum)**

C#Cc1nc(F)nn1CN, C5H5FN4

15
C#Cc1nc(F)nn1CN
C 2.6994 1.2485 -0.6944
C 1.6846 1.0594 -0.0727
C 0.4825 0.8186 0.6422
N -0.0486 1.5975 1.5826
C -1.1547 0.9129 1.8902
F -1.9921 1.3383 2.8009
N -1.3742 -0.2131 1.2460
N -0.2908 -0.2656 0.4371
C -0.1560 -1.3456 -0.5420
N -1.0613 -1.2748 -1.6473
H 3.5973 1.4293 -1.2321
H 0.8712 -1.3054 -0.8946
H -0.3158 -2.2732 0.0000
H -0.9214 -0.4328 -2.1871
H -2.0200 -1.2940 -1.3288

Rotational constants (GHz): 1.833, 1.174, 0.750

CS[C@@H]1[C@@H]2CSCC[C@@H]2CN1C, C9H17NS2

29
CS[C@@H]1[C@@H]2CSCC[C@@H]2CN1C
C 2.6858 1.4507 -0.9240
S 2.7920 0.5261 0.6218
C 1.0594 0.1012 0.9773
C 0.4479 -1.1061 0.2595
C 0.6711 -1.0606 -1.2456
S -0.2944 -2.3032 -2.1276
C -1.9115 -1.6997 -1.6018
C -2.0613 -1.7476 -0.0890
C -1.0219 -0.9296 0.6710
C -1.2204 0.5924 0.6084
N 0.1260 1.1765 0.6946
C 0.2247 2.3097 1.5882
H 2.6921 0.8023 -1.7952
H 3.5570 2.1006 -0.9510
H 1.7798 2.0529 -0.9166
H 1.1105 -0.1313 2.0545
H 0.8603 -2.0376 0.6476
H 1.7172 -1.2626 -1.4715
H 0.4196 -0.0776 -1.6461
H -2.0489 -0.6888 -1.9907
H -2.6505 -2.3409 -2.0794
H -3.0585 -1.3915 0.1876
H -1.9937 -2.7899 0.2263
H -1.0843 -1.2202 1.7227
H -1.8489 0.9299 1.4391
H -1.7071 0.9066 -0.3188
H -0.0081 2.0399 2.6296
H 1.2355 2.7131 1.5587
H -0.4695 3.0853 1.2703

Rotational constants (GHz): 1.150, 0.547, 0.427

CS[C@@H]1[C@@H]2CSCC[C@H]2CN1C, C9H17NS2

29
CS[C@@H]1[C@@H]2CSCC[C@H]2CN1C
C -1.0086 1.5538 -2.2072
S -0.0111 0.1624 -2.7617
C 0.8056 -0.3348 -1.2080
C -0.0620 -0.9974 -0.1164
C -1.4021 -1.5878 -0.4991
S -2.1390 -2.4180 0.9347
C -2.0397 -1.0718 2.1423
C -0.6379 -0.4882 2.2909
C -0.1660 0.0757 0.9652
C 1.2255 0.6740 0.8975
N 1.4389 0.7908 -0.5394
C 2.7977 1.0515 -0.9521
H -1.2954 2.1099 -3.0962
H -0.4012 2.1850 -1.5622
H -1.9067 1.2322 -1.6838
H 1.5426 -1.0610 -1.5733
H 0.5400 -1.8094 0.3067
H -2.0820 -0.8227 -0.8730
H -1.3066 -2.3514 -1.2697
H -2.7444 -0.2874 1.8590
H -2.3873 -1.5075 3.0780
H 0.0490 -1.2679 2.6283
H -0.6561 0.2939 3.0547
H -0.8774 0.8400 0.6327
H 1.3107 1.6533 1.3704
H 1.9513 -0.0043 1.3769
H 3.1557 1.9642 -0.4778
H 2.8256 1.1922 -2.0314
H 3.4808 0.2310 -0.6861

Rotational constants (GHz): 1.120, 0.529, 0.422